Computed tautomers (gas phase, 298.15 K, ±1.9 kJ/mol)

| tautomer A | tautomer B | ΔH (A to B) (kJ/mol) | ΔG (A to B) (kJ/mol) | B at equilibrium (%) |
| --- | --- | --- | --- | --- |
| [O-][N+](O)=CCC(Cl)c1cccs1 | O=[N+]([O-])CCC(Cl)c1cccs1 | -49.8 | -48.5 | >99 |
| N=C(O)CC(O)CC(=O)O | NC(=O)CC(O)CC(=O)O | -60.3 | -60.1 | >99 |
| NC(O)=CC(O)C=C(O)O | NC(=O)CC(O)CC(=O)O | -188.8 | -189.4 | >99 |
| N=C(O)CC(O)C=C(O)O | NC(=O)CC(O)CC(=O)O | -150.6 | -152.6 | >99 |
| NC(=O)CC(O)C=C(O)O | NC(=O)CC(O)CC(=O)O | -89.6 | -89.4 | >99 |
| C=C(O)c1cncc(Cl)c1 | CC(=O)c1cncc(Cl)c1 | -49.8 | -51.4 | >99 |